**Reaction thermochemistry, computed (gas phase, 298.15 K, machine-learned potential, ±0.6 kcal/mol)**

| reaction | type | heat of reaction (kcal/mol) | Gibbs energy of reaction (kcal/mol) |
| --- | --- | --- | --- |
| CCC(=NCCl)OC + [H][H] ⇌ CCC(NCCl)OC | hydrogenation of the C=N bond | -15.0 | -6.6 |
| CCC(=NCCl)OC + ClCl ⇌ CCC(=NC(Cl)Cl)OC + Cl | chlorination of a saturated carbon | -27.8 | -26.9 |
| CCC(=NCCl)OC + O ⇌ CCC(=NCO)OC + Cl | exchange of chlorine for hydroxyl | 3.7 | 4.1 |
| CCC(=NCCl)OC + ClCl ⇌ COC(CCCl)=NCCl + Cl | chlorination of a saturated carbon | -28.3 | -27.7 |
| O=C(CC(F)(F)F)OCF + C ⇌ CCC(F)(F)F + O=COCF | exchange of groups with methane | 3.7 | 1.7 |
| O=C(CC(F)(F)F)OCF + O ⇌ O=C(O)CC(F)(F)F + OCF | hydrolysis of the C(=O)-O bond | -0.8 | -2.0 |
| O=C(CC(F)(F)F)OCF + ClCl ⇌ O=C(CC(F)(F)F)OC(F)Cl + Cl | chlorination of a saturated carbon | -28.3 | -27.6 |
| O=C(CC(F)(F)F)OCF + C ⇌ CC(=O)OCF + CC(F)(F)F | exchange of groups with methane | -4.5 | -6.4 |
| CCN1CCN(F)CC1 + ClCl ⇌ CCN1CCN(F)CC1Cl + Cl | chlorination of a saturated carbon | -32.1 | -31.3 |
| CCN1CCN(F)CC1 + ClCl ⇌ CCN1CCN(F)C(Cl)C1 + Cl | chlorination of a saturated carbon | -29.0 | -28.5 |
| CCN1CCN(F)CC1 + C ⇌ CC + CN1CCN(F)CC1 | exchange of groups with methane | 4.3 | 3.6 |
| SC=Cc1ccncc1 + ClCl ⇌ SC=Cc1ccncc1Cl + Cl | chlorination of the aromatic ring | -28.4 | -27.8 |
| SC=Cc1ccncc1 + [H][H] ⇌ SCCc1ccncc1 | hydrogenation of the C=C bond | -26.5 | -17.6 |
| SC=Cc1ccncc1 + Br ⇌ SC(Br)Cc1ccncc1 | addition of hydrogen bromide to the C=C bond | -11.9 | -0.4 |
| SC=Cc1ccncc1 + Br ⇌ SCC(Br)c1ccncc1 | addition of hydrogen bromide to the C=C bond | -13.8 | -2.7 |